Relaxed molecules, computed positions (Å). Atoms in the order of the SMILES, hydrogens last

atom x y z
O1 -1.395 -2.473 -1.350
C2 -0.602 -1.749 -1.888
O3 -0.397 -1.700 -3.204
C4 0.280 -0.762 -1.130
N5 -0.108 -0.761 0.245
C6 -0.275 0.416 0.956
C7 0.376 1.605 0.630
C8 0.145 2.727 1.416
N9 -0.655 2.758 2.482
C10 -1.260 1.604 2.791
C11 -1.109 0.429 2.078
C12 1.756 -1.148 -1.290
F13 2.517 -0.426 -0.471
F14 2.186 -0.936 -2.533
F15 1.950 -2.436 -1.002
H16 -0.971 -2.365 -3.607
H17 0.165 0.222 -1.592
H18 -0.776 -1.488 0.453
H19 1.073 1.668 -0.192
H20 0.645 3.656 1.171
H21 -1.907 1.624 3.657
H22 -1.635 -0.466 2.382

Bonds of each atom but hydrogen, with their lengths:
O1: C2 1.201
C2: O1 1.201, O3 1.333, C4 1.525
O3: C2 1.333, H16 0.966
C4: C2 1.525, N5 1.429, C12 1.534, H17 1.093
N5: C4 1.429, C6 1.385, H18 1.009
C6: N5 1.385, C7 1.394, C11 1.398
C7: C6 1.394, C8 1.389, H19 1.080
C8: C7 1.389, N9 1.333, H20 1.083
N9: C8 1.333, C10 1.339
C10: N9 1.339, C11 1.383, H21 1.081
C11: C6 1.398, C10 1.383, H22 1.082
C12: C4 1.534, F13 1.331, F14 1.332, F15 1.334
F13: C12 1.331
F14: C12 1.332
F15: C12 1.334

Double bond: O1=C2
Aromatic bonds: C6:C7, C6:C11, C7:C8, C8:N9, N9:C10, C10:C11

SMILES: O=C(O)[C@@H](Nc1ccncc1)C(F)(F)F

---

atom x y z
O1 1.005 1.461 -0.829
C2 1.024 1.331 0.367
O3 2.006 1.818 1.144
C4 -0.030 0.628 1.176
C5 -1.097 0.024 0.284
C6 -0.528 -1.078 -0.564
O7 0.444 -1.747 -0.313
O8 -1.276 -1.273 -1.660
O9 -0.764 -2.375 -2.428
H10 2.637 2.247 0.553
H11 -0.467 1.350 1.865
H12 0.459 -0.136 1.779
H13 -1.891 -0.414 0.889
H14 -1.546 0.771 -0.366
H15 0.023 -2.608 -1.893

Bonds of each atom but hydrogen, with their lengths:
O1: C2 1.203
C2: O1 1.203, O3 1.344, C4 1.503
O3: C2 1.344, H10 0.965
C4: C2 1.503, C5 1.516, H11 1.089, H12 1.089
C5: C4 1.516, C6 1.502, H13 1.090, H14 1.087
C6: C5 1.502, O7 1.206, O8 1.341
O7: C6 1.206
O8: C6 1.341, O9 1.437
O9: O8 1.437, H15 0.980

Double bonds: O1=C2, C6=O7

SMILES: O=C(O)CCC(=O)OO

---

atom x y z
C1 -0.763 -0.860 -1.943
N2 0.142 0.106 -1.350
C3 1.388 0.323 -2.042
S4 2.639 -0.971 -1.752
C5 0.114 0.446 -0.026
O6 1.058 1.033 0.488
C7 -1.130 0.093 0.763
C8 -1.040 0.572 2.201
N9 -0.010 -0.175 2.916
H10 -0.365 -1.874 -1.866
H11 -0.896 -0.618 -2.996
H12 -1.733 -0.820 -1.462
H13 1.801 1.277 -1.737
H14 1.202 0.324 -3.113
H15 2.882 -0.597 -0.491
H16 -2.000 0.531 0.269
H17 -1.258 -0.991 0.758
H18 -1.998 0.380 2.684
H19 -0.876 1.654 2.205
H20 0.895 0.137 2.588
H21 -0.055 0.029 3.904

Bonds of each atom but hydrogen, with their lengths:
C1: N2 1.450, H10 1.092, H11 1.089, H12 1.083
N2: C1 1.450, C3 1.442, C5 1.367
C3: N2 1.442, S4 1.823, H13 1.083, H14 1.087
S4: C3 1.823, H15 1.338
C5: N2 1.367, O6 1.225, C7 1.515
O6: C5 1.225
C7: C5 1.515, C8 1.518, H16 1.092, H17 1.092
C8: C7 1.518, N9 1.459, H18 1.090, H19 1.094
N9: C8 1.459, H20 1.012, H21 1.010

Double bond: C5=O6

SMILES: CN(CS)C(=O)CCN

---

atom x y z
O1 2.101 -1.674 -0.520
B2 2.703 -0.798 -1.376
O3 3.797 -1.217 -2.076
C4 2.196 0.656 -1.596
C5 1.135 1.179 -0.970
O6 0.431 0.472 -0.043
C7 -0.817 1.049 0.347
C8 -1.401 0.214 1.434
C9 -2.112 -1.052 1.056
C10 -2.898 0.132 1.542
H11 1.347 -1.261 -0.089
H12 4.011 -2.128 -1.866
H13 2.700 1.312 -2.291
H14 0.774 2.189 -1.139
H15 -0.644 2.076 0.681
H16 -1.491 1.070 -0.515
H17 -0.841 0.205 2.358
H18 -2.016 -1.902 1.713
H19 -2.163 -1.293 0.005
H20 -3.327 0.088 2.530
H21 -3.482 0.680 0.817

Bonds of each atom but hydrogen, with their lengths:
O1: B2 1.365, H11 0.962
B2: O1 1.365, O3 1.365, C4 1.555
O3: B2 1.365, H12 0.959
C4: B2 1.555, C5 1.338, H13 1.080
C5: C4 1.338, O6 1.362, H14 1.086
O6: C5 1.362, C7 1.429
C7: O6 1.429, C8 1.490, H15 1.094, H16 1.094
C8: C7 1.490, C9 1.500, C10 1.503, H17 1.080
C9: C8 1.500, C10 1.502, H18 1.079, H19 1.079
C10: C8 1.503, C9 1.502, H20 1.078, H21 1.080

Double bond: C4=C5

SMILES: OB(O)/C=C\OCC1CC1

---

atom x y z
O1 0.509 -2.433 2.280
C2 -0.532 -2.629 2.845
O3 -0.622 -3.288 4.015
C4 -1.898 -2.209 2.363
C5 -1.846 -1.087 1.345
O6 -2.261 0.012 1.644
C7 -1.338 -1.430 -0.034
C8 -0.975 -0.220 -0.877
O9 -2.027 0.679 -1.019
O10 0.153 0.350 -0.250
C11 0.918 1.220 -0.979
C12 0.522 1.791 -2.185
C13 1.400 2.650 -2.846
C14 2.645 2.949 -2.313
C15 3.021 2.382 -1.098
C16 2.164 1.519 -0.432
H17 0.279 -3.541 4.257
H18 -2.502 -1.895 3.210
H19 -2.364 -3.093 1.919
H20 -0.474 -2.087 0.063
H21 -2.133 -1.989 -0.534
H22 -0.704 -0.533 -1.888
H23 -2.312 0.898 -0.121
H24 -0.460 1.603 -2.588
H25 1.091 3.095 -3.782
H26 3.315 3.619 -2.833
H27 3.988 2.606 -0.669
H28 2.441 1.062 0.507

Bonds of each atom but hydrogen, with their lengths:
O1: C2 1.201
C2: O1 1.201, O3 1.346, C4 1.508
O3: C2 1.346, H17 0.967
C4: C2 1.508, C5 1.516, H18 1.087, H19 1.094
C5: C4 1.516, O6 1.212, C7 1.509
O6: C5 1.212
C7: C5 1.509, C8 1.519, H20 1.090, H21 1.093
C8: C7 1.519, O9 1.391, O10 1.411, H22 1.092
O9: C8 1.391, H23 0.967
O10: C8 1.411, C11 1.369
C11: O10 1.369, C12 1.392, C16 1.393
C12: C11 1.392, C13 1.395, H24 1.078
C13: C12 1.395, C14 1.387, H25 1.081
C14: C13 1.387, C15 1.393, H26 1.081
C15: C14 1.393, C16 1.387, H27 1.081
C16: C11 1.393, C15 1.387, H28 1.080

Double bonds: O1=C2, C5=O6
Aromatic bonds: C11:C12, C11:C16, C12:C13, C13:C14, C14:C15, C15:C16

SMILES: O=C(O)CC(=O)C[C@@H](O)Oc1ccccc1

---

atom x y z
C1 -0.319 3.644 -2.547
O2 -0.963 3.214 -1.339
C3 -0.233 2.388 -0.586
O4 0.874 2.009 -0.878
C5 -0.955 2.027 0.687
C6 -0.441 0.719 1.235
N7 -0.869 0.648 2.678
O8 -1.491 -0.342 2.952
O9 -0.927 -0.324 0.459
C10 -0.135 -1.459 0.387
C11 -0.693 -2.671 0.765
C12 0.061 -3.832 0.638
C13 1.361 -3.777 0.146
C14 1.905 -2.553 -0.231
C15 1.158 -1.385 -0.121
H16 -0.106 2.789 -3.182
H17 -1.021 4.314 -3.026
H18 0.610 4.158 -2.315
H19 -0.785 2.825 1.411
H20 -2.026 1.963 0.502
H21 0.651 0.728 1.286
H22 -1.698 -2.684 1.161
H23 -0.367 -4.780 0.932
H24 1.945 -4.680 0.053
H25 2.910 -2.505 -0.624
H26 1.556 -0.432 -0.441

Bonds of each atom but hydrogen, with their lengths:
C1: O2 1.435, H16 1.086, H17 1.082, H18 1.087
O2: C1 1.435, C3 1.335
C3: O2 1.335, O4 1.206, C5 1.507
O4: C3 1.206
C5: C3 1.507, C6 1.508, H19 1.091, H20 1.089
C6: C5 1.508, N7 1.507, O9 1.388, H21 1.093
N7: C6 1.507, O8 1.201
O8: N7 1.201
O9: C6 1.388, C10 1.386
C10: O9 1.386, C11 1.387, C15 1.391
C11: C10 1.387, C12 1.390, H22 1.080
C12: C11 1.390, C13 1.391, H23 1.081
C13: C12 1.391, C14 1.391, H24 1.079
C14: C13 1.391, C15 1.391, H25 1.080
C15: C10 1.391, C14 1.391, H26 1.081

Double bonds: C3=O4, N7=O8
Aromatic bonds: C10:C11, C10:C15, C11:C12, C12:C13, C13:C14, C14:C15

SMILES: COC(=O)C[C@@H](N=O)Oc1ccccc1

---

atom x y z
O1 1.158 0.047 2.529
N2 1.346 -0.354 1.201
C3 0.458 0.121 0.413
C4 -0.683 0.980 0.861
Cl5 -0.796 2.460 -0.139
C6 0.593 -0.251 -1.033
C7 -0.700 -0.752 -1.648
Cl8 -1.336 -2.172 -0.767
H9 1.893 -0.382 2.973
H10 -0.563 1.291 1.890
H11 -1.625 0.447 0.744
H12 1.374 -1.004 -1.119
H13 0.900 0.630 -1.603
H14 -0.540 -1.066 -2.674
H15 -1.478 0.005 -1.627

Bonds of each atom but hydrogen, with their lengths:
O1: N2 1.400, H9 0.960
N2: O1 1.400, C3 1.279
C3: N2 1.279, C4 1.497, C6 1.499
C4: C3 1.497, Cl5 1.790, H10 1.082, H11 1.089
Cl5: C4 1.790
C6: C3 1.499, C7 1.517, H12 1.088, H13 1.093
C7: C6 1.517, Cl8 1.788, H14 1.085, H15 1.086
Cl8: C7 1.788

Double bond: N2=C3

SMILES: O/N=C(\CCl)CCCl

---

atom x y z
O1 -2.043 0.956 2.255
C2 -1.439 0.617 1.289
C3 -0.020 0.219 1.143
C4 0.194 -0.078 -0.139
C5 1.403 -0.529 -0.869
Cl6 2.805 -0.687 0.203
C7 -1.090 0.121 -0.869
O8 -1.316 -0.037 -2.028
O9 -2.038 0.538 0.035
H10 0.667 0.193 1.971
H11 1.222 -1.494 -1.336
H12 1.654 0.182 -1.653

Bonds of each atom but hydrogen, with their lengths:
O1: C2 1.189
C2: O1 1.189, C3 1.481, O9 1.392
C3: C2 1.481, C4 1.333, H10 1.076
C4: C3 1.333, C5 1.483, C7 1.490
C5: C4 1.483, Cl6 1.772, H11 1.087, H12 1.088
Cl6: C5 1.772
C7: C4 1.490, O8 1.191, O9 1.375
O8: C7 1.191
O9: C2 1.392, C7 1.375

Double bonds: O1=C2, C3=C4, C7=O8

SMILES: O=C1C=C(CCl)C(=O)O1